# Bond dissociation enthalpy by substituent (computed, isolated molecules, 298.15 K, from a machine-learned potential, ±2 kJ/mol)

| substituent | molecule | product | bond dissociation enthalpy (kJ/mol) |
| --- | --- | --- | --- |
| hydroxymethyl | OCc1cnccc1Cl | OCc1cn[c]cc1Cl + [H] | 451.0 |
| fluoro | Fc1cnccc1Cl | Fc1cn[c]cc1Cl + [H] | 454.6 |
| carbamoyl | NC(=O)c1cnccc1Cl | NC(=O)c1cn[c]cc1Cl + [H] | 452.3 |
| methoxy | COc1cnccc1Cl | COc1cn[c]cc1Cl + [H] | 453.1 |
| carboxy | O=C(O)c1cnccc1Cl | O=C(O)c1cn[c]cc1Cl + [H] | 452.1 |
| methylthio | CSc1cnccc1Cl | CSc1cn[c]cc1Cl + [H] | 451.3 |
| vinyl | C=Cc1cnccc1Cl | C=Cc1cn[c]cc1Cl + [H] | 451.9 |
| acetoxy | CC(=O)Oc1cnccc1Cl | CC(=O)Oc1cn[c]cc1Cl + [H] | 453.4 |
| ethyl | CCc1cnccc1Cl | CCc1cn[c]cc1Cl + [H] | 451.2 |
| acetyl | CC(=O)c1cnccc1Cl | CC(=O)c1cn[c]cc1Cl + [H] | 452.1 |
| methyl | Cc1cnccc1Cl | Cc1cn[c]cc1Cl + [H] | 451.1 |
| trifluoromethyl | FC(F)(F)c1cnccc1Cl | FC(F)(F)c1cn[c]cc1Cl + [H] | 452.5 |

| substituent | molecule | product | bond dissociation enthalpy (kJ/mol) |
| --- | --- | --- | --- |
| amino | NC(O)Cc1ccncc1 | N[CH]Cc1ccncc1 + [OH] | 395.1 |
| dimethylphosphino | CP(C)C(O)Cc1ccncc1 | CP(C)[CH]Cc1ccncc1 + [OH] | 378.2 |
| 2-furyl | OC(Cc1ccncc1)c1ccco1 | [OH] + [CH](Cc1ccncc1)c1ccco1 | 338.7 |
| acetoxy | CC(=O)OC(O)Cc1ccncc1 | CC(=O)O[CH]Cc1ccncc1 + [OH] | 429.8 |
| 4-cyanophenyl | N#Cc1ccc(C(O)Cc2ccncc2)cc1 | N#Cc1ccc([CH]Cc2ccncc2)cc1 + [OH] | 352.5 |
| methoxy | COC(O)Cc1ccncc1 | CO[CH]Cc1ccncc1 + [OH] | 416.8 |
| H | OCCc1ccncc1 | [OH] + [CH2]Cc1ccncc1 | 399.0 |
| cyano | N#CC(O)Cc1ccncc1 | N#C[CH]Cc1ccncc1 + [OH] | 360.6 |

| substituent | molecule | product | bond dissociation enthalpy (kJ/mol) |
| --- | --- | --- | --- |
| hydroxy | CC(=O)OC(CO)c1ccco1 | CC(=O)OC([CH]O)c1ccco1 + [H] | 391.2 |
| formyl | CC(=O)OC(CC=O)c1ccco1 | CC(=O)OC([CH]C=O)c1ccco1 + [H] | 392.9 |
| chloro | CC(=O)OC(CCl)c1ccco1 | CC(=O)OC([CH]Cl)c1ccco1 + [H] | 412.7 |
| H | CC(=O)OC(C)c1ccco1 | [CH2]C(OC(C)=O)c1ccco1 + [H] | 433.5 |
| cyano | CC(=O)OC(CC#N)c1ccco1 | CC(=O)OC([CH]C#N)c1ccco1 + [H] | 400.4 |
| 4-methylphenyl | CC(=O)OC(Cc1ccc(C)cc1)c1ccco1 | CC(=O)OC([CH]c1ccc(C)cc1)c1ccco1 + [H] | 381.1 |
| isopropenyl | C=C(C)CC(OC(C)=O)c1ccco1 | C=C(C)[CH]C(OC(C)=O)c1ccco1 + [H] | 373.2 |